Conformers, computed (isolated molecules, atoms numbered as in the SMILES, hydrogens last, ±0.4 kJ/mol)

C=C[C@H](CN)OC/C=C/CC(=O)O:

conformer: shape | energy above the lowest (kJ/mol)
1: C1-C2-C3-C4 -115°; C2-C3-C4-N5 180°; C3-C4-N5-H20 52°; C2-C3-O6-C7 -72°; C3-O6-C7-C8 177° | 0.0
2: C1-C2-C3-C4 -121°; C2-C3-C4-N5 177°; C3-C4-N5-H20 179°; C2-C3-O6-C7 -81°; C3-O6-C7-C8 -85° | 2.4
3: C1-C2-C3-C4 -114°; C2-C3-C4-N5 -180°; C3-C4-N5-H20 -64°; C2-C3-O6-C7 -60°; C3-O6-C7-C8 99° | 2.9
4: C1-C2-C3-C4 -112°; C2-C3-C4-N5 178°; C3-C4-N5-H20 -179°; C2-C3-O6-C7 -98°; C3-O6-C7-C8 67° | 3.5
5: C1-C2-C3-C4 112°; C2-C3-C4-N5 175°; C3-C4-N5-H20 -177°; C2-C3-O6-C7 -106°; C3-O6-C7-C8 65° | 4.2

C=C[C@H](CN)OC/C=C\CC(=O)O:

1: C1-C2-C3-C4 -95°; C2-C3-C4-N5 -62°; C3-C4-N5-H20 167°; C2-C3-O6-C7 -172°; C3-O6-C7-C8 178°; hydrogen bond O13-H···N5 1.80 Å | 0.0
2: C1-C2-C3-C4 -117°; C2-C3-C4-N5 -178°; C3-C4-N5-H20 -57°; C2-C3-O6-C7 -71°; C3-O6-C7-C8 -164° | 3.6
3: C1-C2-C3-C4 -120°; C2-C3-C4-N5 -180°; C3-C4-N5-H20 -64°; C2-C3-O6-C7 -73°; C3-O6-C7-C8 176° | 5.9
4: C1-C2-C3-C4 -111°; C2-C3-C4-N5 66°; C3-C4-N5-H20 175°; C2-C3-O6-C7 -69°; C3-O6-C7-C8 179° | 9.8
5: C1-C2-C3-C4 120°; C2-C3-C4-N5 -64°; C3-C4-N5-H20 -54°; C2-C3-O6-C7 -157°; C3-O6-C7-C8 71° | 11.1

CCO[C@H]1CC[C@H]1CN:

1: C1-C2-O3-C4 -180°; C2-O3-C4-C5 73°; C6-C7-C8-N9 175°; C7-C8-N9-H23 -67°; hydrogen bond N9-H···O3 2.24 Å | 0.0
2: C1-C2-O3-C4 176°; C2-O3-C4-C5 162°; C6-C7-C8-N9 173°; C7-C8-N9-H23 56° | 4.5
3: C1-C2-O3-C4 -179°; C2-O3-C4-C5 73°; C6-C7-C8-N9 -71°; C7-C8-N9-H23 -65° | 5.7
4: C1-C2-O3-C4 180°; C2-O3-C4-C5 72°; C6-C7-C8-N9 -75°; C7-C8-N9-H23 56° | 5.9

CCO[C@H]1CC[C@@H]1CN:

1: C1-C2-O3-C4 -180°; C2-O3-C4-C5 72°; C6-C7-C8-N9 -172°; C7-C8-N9-H23 -64° | 0.0
2: C1-C2-O3-C4 -180°; C2-O3-C4-C5 74°; C6-C7-C8-N9 69°; C7-C8-N9-H23 -56° | 1.9
3: C1-C2-O3-C4 179°; C2-O3-C4-C5 74°; C6-C7-C8-N9 70°; C7-C8-N9-H23 -64° | 2.5
4: C1-C2-O3-C4 -179°; C2-O3-C4-C5 73°; C6-C7-C8-N9 -51°; C7-C8-N9-H23 59° | 3.6
5: C1-C2-O3-C4 -177°; C2-O3-C4-C5 177°; C6-C7-C8-N9 -54°; C7-C8-N9-H23 74° | 4.5